# Conformers (calculated, gas phase, atoms numbered as in the SMILES, hydrogens last, ±0.4 kJ/mol)

## N#C[C@](O)(CO)Cc1ccco1

conformer,shape,energy above the lowest (kJ/mol)
1,C2-C3-O4-H13 82°; C2-C3-C5-O6 179°; C3-C5-O6-H16 -59°; C2-C3-C7-C8 -61°; C3-C7-C8-C9 112°,0.00
2,C2-C3-O4-H13 -77°; C2-C3-C5-O6 67°; C3-C5-O6-H16 -79°; C2-C3-C7-C8 61°; C3-C7-C8-C9 -92°; hydrogen bond O4-H···O6 2.20 Å,0.55
3,C2-C3-O4-H13 79°; C2-C3-C5-O6 -58°; C3-C5-O6-H16 74°; C2-C3-C7-C8 -57°; C3-C7-C8-C9 115°,2.21
4,C2-C3-O4-H13 72°; C2-C3-C5-O6 63°; C3-C5-O6-H16 52°; C2-C3-C7-C8 -56°; C3-C7-C8-C9 119°,5.21
5,C2-C3-O4-H13 -75°; C2-C3-C5-O6 68°; C3-C5-O6-H16 -178°; C2-C3-C7-C8 63°; C3-C7-C8-C9 -92°; hydrogen bond O4-H···O6 2.16 Å,6.87

## N#C[C@](O)(CO)Cc1ccncc1

conformer,shape,energy above the lowest (kJ/mol)
1,C2-C3-O4-H14 -76°; C2-C3-C5-O6 66°; C3-C5-O6-H17 -79°; C2-C3-C7-C8 64°; C3-C7-C8-C9 -80°; hydrogen bond O4-H···O6 2.22 Å,0.00
2,C2-C3-O4-H14 -78°; C2-C3-C5-O6 65°; C3-C5-O6-H17 -76°; C2-C3-C7-C8 173°; C3-C7-C8-C9 -105°; hydrogen bond O4-H···O6 2.23 Å,1.10
3,C2-C3-O4-H14 71°; C2-C3-C5-O6 -59°; C3-C5-O6-H17 76°; C2-C3-C7-C8 -66°; C3-C7-C8-C9 -92°,2.94
4,C2-C3-O4-H14 67°; C2-C3-C5-O6 -179°; C3-C5-O6-H17 -63°; C2-C3-C7-C8 62°; C3-C7-C8-C9 -87°,3.30
5,C2-C3-O4-H14 -76°; C2-C3-C5-O6 66°; C3-C5-O6-H17 167°; C2-C3-C7-C8 174°; C3-C7-C8-C9 -107°; hydrogen bond O4-H···O6 2.17 Å,7.32

## N#C[C@](O)(CO)OC(F)(F)F

conformer,shape,energy above the lowest (kJ/mol)
1,C2-C3-O4-H12 50°; C2-C3-C5-O6 -59°; C3-C5-O6-H15 -66°; C2-C3-O7-C8 -46°; C3-O7-C8-F9 82°,0.00
2,C2-C3-O4-H12 -159°; C2-C3-C5-O6 168°; C3-C5-O6-H15 -164°; C2-C3-O7-C8 -80°; C3-O7-C8-F9 42°; hydrogen bond O4-H···O6 2.07 Å,0.79
3,C2-C3-O4-H12 -86°; C2-C3-C5-O6 69°; C3-C5-O6-H15 -80°; C2-C3-O7-C8 -75°; C3-O7-C8-F9 160°; hydrogen bond O4-H···O6 2.18 Å,2.11
4,C2-C3-O4-H12 59°; C2-C3-C5-O6 177°; C3-C5-O6-H15 -58°; C2-C3-O7-C8 -47°; C3-O7-C8-F9 -38°,3.61
5,C2-C3-O4-H12 -159°; C2-C3-C5-O6 168°; C3-C5-O6-H15 -163°; C2-C3-O7-C8 -46°; C3-O7-C8-F9 -38°; hydrogen bond O4-H···O6 2.07 Å,6.36

## N#C[C@](O)(COC(F)(F)F)C(N)=O

conformer,shape,energy above the lowest (kJ/mol)
1,C2-C3-O4-H14 116°; C2-C3-C5-O6 -53°; C3-C5-O6-C7 171°; C5-O6-C7-F8 -61°; C2-C3-C11-N12 60°; hydrogen bond O4-H···O13 1.89 Å; hydrogen bond N12-H···O6 2.25 Å,0.00
2,C2-C3-O4-H14 -66°; C2-C3-C5-O6 66°; C3-C5-O6-C7 -174°; C5-O6-C7-F8 -179°; C2-C3-C11-N12 -102°,6.47
3,C2-C3-O4-H14 130°; C2-C3-C5-O6 -170°; C3-C5-O6-C7 178°; C5-O6-C7-F8 179°; C2-C3-C11-N12 51°; hydrogen bond O4-H···O13 1.93 Å,6.56
4,C2-C3-O4-H14 -158°; C2-C3-C5-O6 172°; C3-C5-O6-C7 177°; C5-O6-C7-F8 -61°; C2-C3-C11-N12 -104°; hydrogen bond O4-H···O6 2.15 Å,9.70
5,C2-C3-O4-H14 134°; C2-C3-C5-O6 -73°; C3-C5-O6-C7 87°; C5-O6-C7-F8 33°; C2-C3-C11-N12 42°; hydrogen bond O4-H···O13 1.93 Å,12.40

## N#C[C@](O)(COc1ccccc1)CC(=O)O

conformer,shape,energy above the lowest (kJ/mol)
1,C2-C3-O4-H17 68°; C2-C3-C5-O6 -62°; C3-C5-O6-C7 179°; C5-O6-C7-C8 2°; C2-C3-C13-C14 -65°; hydrogen bond O4-H···O15 1.97 Å,0.00
2,C2-C3-O4-H17 71°; C2-C3-C5-O6 -172°; C3-C5-O6-C7 -178°; C5-O6-C7-C8 -2°; C2-C3-C13-C14 -65°; hydrogen bond O4-H···O15 1.96 Å,3.15
3,C2-C3-O4-H17 171°; C2-C3-C5-O6 -67°; C3-C5-O6-C7 178°; C5-O6-C7-C8 3°; C2-C3-C13-C14 -176°; hydrogen bond O4-H···O15 1.99 Å,4.48
4,C2-C3-O4-H17 71°; C2-C3-C5-O6 -169°; C3-C5-O6-C7 -105°; C5-O6-C7-C8 24°; C2-C3-C13-C14 -66°; hydrogen bond O4-H···O15 1.94 Å,4.68

## N#C[C@](O)(CS)[C@H]1CO1

conformer,shape,energy above the lowest (kJ/mol)
1,C2-C3-O4-H10 80°; C2-C3-C5-S6 -62°; C3-C5-S6-H13 68°; C2-C3-C7-C8 -158°; hydrogen bond O4-H···O9 2.12 Å,0.00
2,C2-C3-O4-H10 76°; C2-C3-C5-S6 180°; C3-C5-S6-H13 -63°; C2-C3-C7-C8 -151°; hydrogen bond O4-H···O9 2.20 Å,2.04
3,C2-C3-O4-H10 75°; C2-C3-C5-S6 59°; C3-C5-S6-H13 59°; C2-C3-C7-C8 -156°; hydrogen bond O4-H···O9 2.19 Å,4.78
4,C2-C3-O4-H10 79°; C2-C3-C5-S6 -61°; C3-C5-S6-H13 -80°; C2-C3-C7-C8 -158°; hydrogen bond O4-H···O9 2.13 Å,6.18
5,C2-C3-O4-H10 -72°; C2-C3-C5-S6 67°; C3-C5-S6-H13 -68°; C2-C3-C7-C8 -143°,7.58